## Computed bond strengths (gas phase, 298.15 K, ±2 kJ/mol)

### OCNNc1c[nH]nc1C(F)(F)F

| bond | radicals formed | bond dissociation enthalpy (kJ/mol) |
| --- | --- | --- |
| C-O | [OH] + [CH2]NNc1c[nH]nc1C(F)(F)F | 395 |
| C-N | [CH2]O + [NH]Nc1c[nH]nc1C(F)(F)F | 283 |
| N-N | [NH]CO + [NH]c1c[nH]nc1C(F)(F)F | 225 |
| C-N | [NH]NCO + FC(F)(F)c1[c]c[nH]n1 | 371 |
| C-C | OCNNc1[c]n[nH]c1 + F[C](F)F | 483 |
| C-F | OCNNc1c[nH]nc1[C](F)F + [F] | 508 |
| O-H | [O]CNNc1c[nH]nc1C(F)(F)F + [H] | 445 |
| C-H | O[CH]NNc1c[nH]nc1C(F)(F)F + [H] | 401 |
| N-H | OC[N]Nc1c[nH]nc1C(F)(F)F + [H] | 333 |
| N-H | OCN[N]c1c[nH]nc1C(F)(F)F + [H] | 317 |
| C-H | OCNNc1[c][nH]nc1C(F)(F)F + [H] | 488 |
| N-H | OCNNC1=C[N]N=C1C(F)(F)F + [H] | 392 |

### OCNc1cnco1

| bond | radicals formed | bond dissociation enthalpy (kJ/mol) |
| --- | --- | --- |
| C-O | [OH] + [CH2]Nc1cnco1 | 384 |
| C-N | [CH2]O + [NH]c1cnco1 | 273 |
| C-N | [NH]CO + [c]1cnco1 | 459 |
| O-H | [O]CNc1cnco1 + [H] | 445 |
| C-H | O[CH]Nc1cnco1 + [H] | 403 |
| N-H | OC[N]c1cnco1 + [H] | 341 |
| C-H | OCNc1[c]nco1 + [H] | 500 |
| C-H | OCNc1cn[c]o1 + [H] | 497 |